**Vibrations, calculated (gas phase, harmonic)**

CS/C=C/C=C\CCl, C6H9ClS

Frequencies (harmonic, cm-1): 25, 36, 100, 129, 140, 172, 212, 292, 345, 377, 484, 585, 700, 738, 787, 836, 856, 937, 949, 978, 993, 1004, 1015, 1133, 1196, 1247, 1276, 1290, 1324, 1360, 1436, 1478, 1492, 1500, 1617, 1686, 3051, 3101, 3141, 3144, 3151, 3154, 3165, 3176, 3187
Zero-point energy: 3.657 eV
Entropy at 298.15 K (vibrations below 60 cm^-1 counted as 60): 422.8 J/(mol K)
Rotational constants (GHz): 3.933, 0.407, 0.390

C=CN([P@](C)CCO)[C@](C)(C(=O)O)n1cnc(Cl)n1, C10H16ClN4O3P

Frequencies (harmonic, cm-1): 22, 37, 58, 71, 76, 100, 105, 127, 137, 149, 154, 174, 207, 220, 228, 249, 256, 266, 274, 287, 318, 321, 334, 374, 399, 402, 435, 466, 473, 533, 596, 642, 672, 678, 696, 715, 721, 733, 750, 769, 815, 850, 872, 880, 890, 904, 971, 1001, 1004, 1011, 1030, 1036, 1052, 1071, 1132, 1157, 1174, 1212, 1219, 1221, 1252, 1271, 1285, 1307, 1321, 1328, 1328, 1378, 1401, 1418, 1421, 1443, 1451, 1464, 1465, 1469, 1478, 1491, 1500, 1527, 1542, 1674, 1843, 3007, 3032, 3036, 3049, 3067, 3088, 3120, 3130, 3152, 3162, 3182, 3194, 3278, 3283, 3552, 3854
Zero-point energy: 7.375 eV
Entropy at 298.15 K (vibrations below 60 cm^-1 counted as 60): 619.7 J/(mol K)
Rotational constants (GHz): 0.410, 0.253, 0.210

C=CN([P@](C)CCO)[C@@](C)(C(=O)O)n1cnc(Cl)n1, C10H16ClN4O3P

Frequencies (harmonic, cm-1): 38, 42, 47, 74, 89, 118, 124, 136, 150, 181, 184, 198, 204, 226, 229, 237, 262, 282, 296, 317, 329, 335, 367, 416, 420, 433, 452, 489, 542, 572, 637, 654, 664, 677, 682, 712, 714, 728, 765, 786, 799, 867, 883, 893, 909, 911, 957, 990, 997, 1006, 1012, 1018, 1046, 1117, 1125, 1161, 1171, 1176, 1214, 1230, 1236, 1255, 1292, 1320, 1331, 1337, 1371, 1375, 1393, 1396, 1423, 1427, 1439, 1460, 1465, 1469, 1477, 1495, 1502, 1518, 1524, 1675, 1841, 3012, 3030, 3032, 3055, 3076, 3094, 3116, 3123, 3148, 3153, 3177, 3210, 3266, 3312, 3656, 3682
Zero-point energy: 7.405 eV
Entropy at 298.15 K (vibrations below 60 cm^-1 counted as 60): 603.6 J/(mol K)
Rotational constants (GHz): 0.390, 0.310, 0.213

C=C(C)[C@](N)(C#N)CCO, C7H12N2O

Frequencies (harmonic, cm-1): 49, 66, 135, 142, 175, 190, 237, 307, 315, 354, 365, 411, 450, 482, 533, 584, 587, 634, 668, 741, 873, 902, 905, 941, 968, 1002, 1026, 1062, 1076, 1091, 1122, 1165, 1237, 1268, 1285, 1361, 1374, 1404, 1422, 1451, 1467, 1478, 1496, 1504, 1518, 1653, 1702, 2272, 3016, 3038, 3049, 3097, 3100, 3105, 3139, 3161, 3254, 3494, 3580, 3729
Zero-point energy: 5.096 eV
Entropy at 298.15 K (vibrations below 60 cm^-1 counted as 60): 429.0 J/(mol K)
Rotational constants (GHz): 1.661, 1.093, 0.917

CCc1cc(N([C@H](C)NC)S(=O)(=O)c2nnsn2)c(CCO)[nH]1, C12H20N6O3S2

Frequencies (harmonic, cm-1): 12, 28, 32, 44, 46, 62, 77, 82, 92, 110, 122, 143, 166, 175, 182, 188, 204, 224, 233, 259, 266, 277, 286, 302, 315, 326, 327, 357, 413, 424, 444, 471, 510, 515, 556, 563, 573, 606, 612, 643, 676, 701, 711, 724, 741, 786, 801, 809, 816, 864, 871, 892, 922, 960, 969, 984, 998, 1029, 1051, 1058, 1075, 1093, 1097, 1112, 1122, 1143, 1167, 1176, 1178, 1190, 1200, 1207, 1248, 1255, 1257, 1284, 1291, 1309, 1349, 1369, 1371, 1376, 1403, 1413, 1415, 1423, 1430, 1445, 1457, 1460, 1472, 1487, 1492, 1494, 1504, 1505, 1506, 1509, 1517, 1529, 1534, 1581, 1658, 2990, 3031, 3033, 3037, 3037, 3049, 3073, 3076, 3088, 3090, 3114, 3120, 3121, 3124, 3125, 3160, 3242, 3514, 3645, 3860
Zero-point energy: 9.315 eV
Entropy at 298.15 K (vibrations below 60 cm^-1 counted as 60): 693.4 J/(mol K)
Rotational constants (GHz): 0.271, 0.200, 0.173